## Reaction enthalpies from bond strengths, computed (gas phase, 298.15 K, bond dissociation enthalpies in kJ/mol, ±2 kJ/mol)

CSC=CC(C=O)C(C)=O + N -> CSC=CC(N)C=O + CC=O: ΔH 55 kJ/mol
  broken: C-C in CSC=CC(C=O)C(C)=O 240, N-H in N 449
  formed: C-N in CSC=CC(N)C=O 261, C-H in CC=O 373